Computed conformers (gas phase, atoms numbered as in the SMILES, hydrogens last, ±0.004 eV):

CN[C@@H](Cc1cccc(P(C)C)c1)[C@H](C)[C@H]1CCCSC1

conformer: shape, ΔE (eV)
- 1: C1-N2-C3-C4 67°; N2-C3-C4-C5 63°; C3-C4-C5-C6 95°; C8-C9-P10-C11 -107°; N2-C3-C14-C15 173°; C14 on C16 equatorial, 0.000
- 2: C1-N2-C3-C4 -57°; N2-C3-C4-C5 -51°; C3-C4-C5-C6 117°; C8-C9-P10-C11 115°; N2-C3-C14-C15 178°; C14 on C16 equatorial, 0.038
- 3: C1-N2-C3-C4 153°; N2-C3-C4-C5 -56°; C3-C4-C5-C6 -75°; C8-C9-P10-C11 -172°; N2-C3-C14-C15 83°; C14 on C16 equatorial, 0.046
- 4: C1-N2-C3-C4 67°; N2-C3-C4-C5 -171°; C3-C4-C5-C6 72°; C8-C9-P10-C11 6°; N2-C3-C14-C15 78°; C14 on C16 equatorial, 0.095
- 5: C1-N2-C3-C4 73°; N2-C3-C4-C5 176°; C3-C4-C5-C6 74°; C8-C9-P10-C11 179°; N2-C3-C14-C15 62°, 0.169

CS(=O)(=O)COS(=O)(=O)c1ccccc1

- 1: C1-S2-C5-O6 -54°; S2-C5-O6-S7 -108°; C5-O6-S7-O8 -5°; O6-S7-C10-C11 84°, 0.000
- 2: C1-S2-C5-O6 -58°; S2-C5-O6-S7 -143°; C5-O6-S7-O8 -45°; O6-S7-C10-C11 -114°, 0.002
- 3: C1-S2-C5-O6 59°; S2-C5-O6-S7 -121°; C5-O6-S7-O8 169°; O6-S7-C10-C11 -74°, 0.007
- 4: C1-S2-C5-O6 -103°; S2-C5-O6-S7 95°; C5-O6-S7-O8 94°; O6-S7-C10-C11 59°, 0.039

C=CCBCOc1ccccc1

- 1: C1-C2-C3-B4 77°; C2-C3-B4-C5 82°; C3-B4-C5-O6 0°; B4-C5-O6-C7 179°; C5-O6-C7-C8 -1°, 0.000
- 2: C1-C2-C3-B4 79°; C2-C3-B4-C5 80°; C3-B4-C5-O6 8°; B4-C5-O6-C7 74°; C5-O6-C7-C8 -178°, 0.039
- 3: C1-C2-C3-B4 126°; C2-C3-B4-C5 -164°; C3-B4-C5-O6 2°; B4-C5-O6-C7 -179°; C5-O6-C7-C8 0°, 0.042
- 4: C1-C2-C3-B4 106°; C2-C3-B4-C5 -8°; C3-B4-C5-O6 -177°; B4-C5-O6-C7 178°; C5-O6-C7-C8 3°, 0.080

CC(=O)C(=O)CCC(=O)C(F)(F)F

- 1: C1-C2-C4-O5 -6°; C2-C4-C6-C7 -175°; C4-C6-C7-C8 67°; C6-C7-C8-O9 11°; C7-C8-C10-F11 -53°, 0.000
- 2: C1-C2-C4-O5 -7°; C2-C4-C6-C7 -168°; C4-C6-C7-C8 67°; C6-C7-C8-O9 3°; C7-C8-C10-F11 179°, 0.001
- 3: C1-C2-C4-O5 25°; C2-C4-C6-C7 41°; C4-C6-C7-C8 46°; C6-C7-C8-O9 -21°; C7-C8-C10-F11 169°, 0.059
- 4: C1-C2-C4-O5 2°; C2-C4-C6-C7 -177°; C4-C6-C7-C8 -174°; C6-C7-C8-O9 7°; C7-C8-C10-F11 67°, 0.060
- 5: C1-C2-C4-O5 4°; C2-C4-C6-C7 -75°; C4-C6-C7-C8 -180°; C6-C7-C8-O9 -3°; C7-C8-C10-F11 60°, 0.104

CC(=O)N/C=C(/O)Cc1ccc(F)cc1

- 1: C1-C2-N4-C5 179°; C2-N4-C5-C6 -179°; C5-C6-O7-H21 4°; C5-C6-C8-C9 12°; C6-C8-C9-C10 -101°, 0.000
- 2: C1-C2-N4-C5 178°; C2-N4-C5-C6 177°; C5-C6-O7-H21 5°; C5-C6-C8-C9 44°; C6-C8-C9-C10 50°, 0.006
- 3: C1-C2-N4-C5 177°; C2-N4-C5-C6 171°; C5-C6-O7-H21 3°; C5-C6-C8-C9 56°; C6-C8-C9-C10 48°, 0.009
- 4: C1-C2-N4-C5 176°; C2-N4-C5-C6 169°; C5-C6-O7-H21 2°; C5-C6-C8-C9 61°; C6-C8-C9-C10 48°, 0.011
- 5: C1-C2-N4-C5 -178°; C2-N4-C5-C6 -179°; C5-C6-O7-H21 5°; C5-C6-C8-C9 -104°; C6-C8-C9-C10 -92°, 0.060

COC(=O)[C@@]1(N)OCCN1C#N

- 1: C1-O2-C3-O4 2°; O2-C3-C5-N6 158°; C3-C5-N6-H16 38°, 0.000
- 2: C1-O2-C3-O4 -1°; O2-C3-C5-N6 -29°; C3-C5-N6-H16 170°, 0.002
- 3: C1-O2-C3-O4 0°; O2-C3-C5-N6 -37°; C3-C5-N6-H16 173°, 0.026
- 4: C1-O2-C3-O4 1°; O2-C3-C5-N6 -175°; C3-C5-N6-H16 -24°, 0.079